Distorted molecules, computed positions (Å), displacements from the relaxed shape (Å), forces (eV/Å, ±0.009) and work on the way back, half of force times distance (eV). Atoms in the order of the SMILES, hydrogens last

# O=C/C=C/C(=O)OCC1CCC1

atom,x (Å),y (Å),z (Å),dx (Å),dy (Å),dz (Å),Fx (eV/Å),Fy (eV/Å),Fz (eV/Å),work (eV)
O1,-0.895,-5.823,1.538,0.016,0.006,-0.077,0.728,-0.456,0.713,0.023
C2,-0.418,-4.758,1.836,0.036,-0.035,0.041,-2.021,2.097,-2.033,0.115
C3,-0.988,-3.488,1.111,-0.037,0.029,-0.002,2.102,-1.461,1.979,0.062
C4,-0.425,-2.323,1.403,-0.012,-0.001,0.026,0.691,1.338,-0.498,0.011
C5,-0.850,-1.038,0.669,0.061,0.059,-0.036,1.938,-2.814,4.321,0.102
O6,-1.735,-1.113,-0.085,0.059,-0.040,0.030,-2.444,1.097,-3.084,0.140
O7,-0.249,0.000,1.226,-0.004,0.020,0.085,-0.673,1.756,-1.654,0.051
C8,-0.668,1.315,0.510,-0.037,0.080,-0.032,2.520,-2.677,2.215,0.189
C9,0.005,1.392,-0.757,-0.046,-0.046,0.026,2.390,0.213,-2.090,0.087
C10,1.627,1.577,-0.822,0.041,-0.032,-0.014,-3.404,0.167,-0.411,0.070
C11,1.434,2.580,-1.916,0.036,-0.118,-0.030,-0.812,4.046,2.561,0.292
C12,-0.067,2.762,-1.405,0.002,-0.078,0.018,-0.748,3.137,-1.346,0.135
H13,0.386,-4.525,2.550,0.007,0.034,0.049,0.053,-0.508,0.131,0.005
H14,-1.726,-3.612,0.371,0.034,0.013,-0.033,-0.813,-0.169,-0.635,0.004
H15,0.392,-2.227,2.122,-0.003,-0.018,0.035,-0.282,-0.152,-0.084,0.000
H16,-0.292,1.979,1.247,0.018,-0.008,-0.013,0.054,1.046,0.287,0.006
H17,-1.685,1.297,0.424,0.029,0.037,-0.016,-2.691,0.079,-0.042,0.037
H18,-0.276,0.646,-1.511,-0.009,-0.024,-0.023,-0.195,-0.026,0.532,0.005
H19,1.900,2.021,0.078,-0.040,-0.017,-0.053,0.800,0.750,1.447,0.061
H20,2.210,0.783,-1.079,0.017,0.042,-0.027,1.486,-2.456,-0.244,0.036
H21,1.456,2.285,-2.911,0.000,0.009,-0.023,0.219,-0.877,-1.605,-0.015
H22,2.033,3.543,-1.763,-0.001,-0.036,0.072,-0.575,-1.353,-0.601,-0.003
H23,-0.832,3.028,-2.228,0.005,0.037,-0.050,0.940,-0.931,1.243,0.046
H24,-0.228,3.659,-0.656,-0.062,0.049,0.000,0.741,-1.845,-1.102,0.068

Sum of the work: 1.527 eV. Energy above the relaxed shape: 1.561 eV

# CC[C@H]1C[C@@H]1/C=C\SC

atom,x (Å),y (Å),z (Å),dx (Å),dy (Å),dz (Å),Fx (eV/Å),Fy (eV/Å),Fz (eV/Å),work (eV)
C1,-0.230,2.399,-1.753,0.000,0.014,-0.003,1.049,-0.258,-0.483,0.001
C2,-1.517,2.098,-0.922,-0.060,0.042,-0.013,4.869,-7.838,-0.588,0.307
C3,-1.102,1.446,0.467,-0.013,-0.010,0.047,-0.365,0.341,-2.226,0.052
C4,-2.035,0.504,1.153,-0.016,-0.014,0.034,0.689,-0.013,-0.600,0.016
C5,-0.722,-0.034,0.487,0.030,-0.018,-0.001,-3.473,0.868,-2.507,0.059
C6,0.318,-0.458,1.294,-0.029,0.010,-0.056,3.271,-1.814,2.728,0.133
C7,1.268,-1.392,0.980,-0.025,-0.043,-0.021,0.136,1.039,2.032,0.045
S8,1.342,-2.082,-0.575,-0.066,-0.005,0.014,0.658,-1.167,-0.804,0.024
C9,2.414,-3.520,-0.183,-0.003,-0.008,-0.004,1.303,1.775,-1.100,0.007
H10,0.397,1.430,-1.958,0.036,-0.058,-0.023,-1.154,1.809,0.565,0.080
H11,-0.497,2.817,-2.759,0.014,0.004,-0.047,0.168,-0.367,0.815,0.019
H12,0.457,3.191,-1.267,0.048,0.087,-0.031,-1.100,-1.372,-0.530,0.078
H13,-1.985,2.902,-0.733,0.070,-0.055,0.017,-3.881,5.713,1.041,0.284
H14,-2.108,1.274,-1.445,-0.011,-0.077,0.002,0.396,1.471,0.479,0.058
H15,-0.429,2.095,1.009,0.056,0.004,-0.050,-0.159,-0.063,0.485,0.017
H16,-2.056,0.551,2.223,0.007,0.011,0.025,-0.082,-0.237,0.328,-0.003
H17,-2.969,0.239,0.651,-0.017,-0.042,0.024,0.396,0.207,0.230,0.005
H18,-0.910,-0.607,-0.471,-0.034,-0.045,-0.032,0.318,0.799,1.137,0.042
H19,0.369,-0.062,2.326,-0.036,-0.030,-0.016,-0.002,-0.085,-0.676,-0.007
H20,2.092,-1.684,1.721,0.010,-0.069,0.028,-1.383,0.530,-1.121,0.041
H21,2.524,-4.069,-1.117,-0.075,-0.024,-0.008,0.370,0.193,-0.039,0.016
H22,1.945,-4.170,0.475,0.049,-0.003,-0.039,-0.886,-0.966,1.455,0.049
H23,3.403,-3.152,0.229,0.033,0.049,-0.014,-1.138,-0.564,-0.624,0.028

Sum of the work: 1.350 eV. Energy above the relaxed shape: 1.299 eV

# c1csc(C2COOC2)c1

atom,x (Å),y (Å),z (Å),dx (Å),dy (Å),dz (Å),Fx (eV/Å),Fy (eV/Å),Fz (eV/Å),work (eV)
C1,1.985,0.507,2.019,0.023,0.001,-0.007,-0.540,-0.137,0.105,0.007
C2,2.323,-0.751,1.593,0.018,-0.009,-0.006,-0.119,0.165,-0.049,0.002
S3,1.257,-1.322,0.348,-0.003,-0.022,-0.014,0.146,0.374,0.423,0.007
C4,0.313,0.135,0.421,-0.020,-0.020,0.023,0.449,0.010,-0.200,0.007
C5,-0.778,0.418,-0.522,0.048,0.041,-0.005,-1.482,-2.043,-0.722,0.076
C6,-1.950,-0.678,-0.397,-0.013,0.006,-0.007,0.796,-0.277,0.461,0.008
O7,-2.366,-0.980,-1.707,-0.009,-0.035,0.013,0.652,0.593,-0.562,0.017
O8,-1.066,-0.975,-2.441,0.015,0.010,-0.022,-0.196,-0.108,0.430,0.007
C9,-0.456,0.264,-2.047,0.049,0.013,-0.027,-2.421,0.109,0.784,0.069
C10,0.796,0.999,1.346,-0.034,-0.020,0.011,1.275,0.287,0.942,0.019
H11,2.504,1.035,2.831,0.012,-0.002,0.028,-0.285,-0.287,-0.544,0.009
H12,3.114,-1.392,1.966,0.003,-0.024,0.022,-0.155,0.160,-0.167,0.004
H13,-1.224,1.361,-0.301,-0.001,-0.008,0.011,-0.004,0.821,0.034,0.003
H14,-2.833,-0.333,0.171,-0.019,-0.001,0.025,0.460,-0.040,-0.401,0.009
H15,-1.556,-1.616,0.061,-0.004,-0.019,-0.007,-0.132,0.752,-0.103,0.007
H16,0.578,0.158,-2.242,0.019,-0.016,-0.014,0.962,0.067,-0.352,-0.011
H17,-0.979,1.065,-2.602,-0.028,-0.003,-0.014,0.665,-0.159,0.150,0.010
H18,0.392,1.985,1.562,-0.004,-0.007,0.047,-0.068,-0.286,-0.229,0.004

Sum of the work: 0.253 eV. Energy above the relaxed shape: 0.260 eV

# CC(C)C/C(O)=C/[Si](C)(C)C

atom,x (Å),y (Å),z (Å),dx (Å),dy (Å),dz (Å),Fx (eV/Å),Fy (eV/Å),Fz (eV/Å),work (eV)
C1,2.119,1.970,0.756,-0.036,0.123,0.033,-4.610,-9.925,-9.561,0.685
C2,2.640,0.329,0.611,-0.106,-0.115,-0.130,6.266,5.985,7.152,1.141
C3,4.386,0.475,0.329,0.152,-0.006,-0.088,-3.362,-5.647,7.053,0.549
C4,1.902,-0.559,-0.158,-0.123,-0.084,0.093,8.405,-0.801,-7.836,0.848
C5,0.607,-0.599,0.160,0.044,0.019,0.134,-9.803,1.346,-7.967,0.737
O6,0.293,-1.034,1.293,-0.077,0.134,0.030,7.335,-0.161,3.449,0.241
C7,-0.473,-0.254,-0.916,-0.040,0.000,-0.118,2.306,-2.784,8.154,0.527
Si8,-2.263,-0.315,-0.696,-0.003,0.086,-0.193,1.943,-3.051,5.851,0.699
C9,-3.098,0.337,-2.025,0.046,-0.058,-0.085,-0.447,2.911,-2.457,-0.010
C10,-2.755,-2.162,-0.501,0.011,0.036,-0.135,3.135,1.492,3.796,0.212
C11,-2.670,0.418,1.122,0.079,-0.057,0.040,-3.247,3.713,-0.350,0.241
H12,1.087,1.902,0.875,-0.008,0.064,-0.100,-1.776,0.126,1.226,0.050
H13,2.588,2.495,1.320,-0.082,0.000,-0.114,5.711,6.073,6.587,0.610
H14,2.090,2.215,-0.329,-0.168,-0.076,-0.059,0.825,0.685,0.628,0.114
H15,2.760,-0.060,1.715,0.144,-0.085,-0.025,-0.798,0.683,-1.743,0.065
H16,4.751,-0.681,0.437,0.080,-0.164,-0.011,-0.497,2.872,-0.115,0.255
H17,4.904,1.153,1.012,0.131,0.043,-0.113,-0.451,-0.327,0.010,0.037
H18,4.457,0.722,-0.573,0.060,-0.167,0.010,0.970,2.242,-7.595,0.196
H19,2.653,-1.453,-0.260,0.170,0.014,-0.051,-2.191,0.388,0.675,0.201
H20,2.202,-0.157,-1.358,0.049,-0.065,-0.094,-1.786,-0.944,2.819,0.146
H21,-0.529,-1.214,1.414,0.042,0.007,-0.034,-8.179,-1.398,0.964,0.193
H22,-0.143,0.153,-1.733,-0.041,-0.018,0.007,2.440,2.010,-4.498,0.084
H23,-4.116,0.276,-1.854,0.110,-0.053,-0.037,-2.270,-0.655,-0.030,0.107
H24,-2.798,-0.119,-2.958,0.086,-0.026,-0.079,-0.106,-0.071,-0.229,-0.005
H25,-2.979,1.425,-2.079,-0.099,-0.025,-0.054,0.442,-0.105,-0.291,0.013
H26,-3.737,-2.205,-0.298,0.104,0.087,-0.090,-3.885,-0.033,0.566,0.229
H27,-2.332,-2.644,0.523,-0.065,0.058,0.058,-0.340,0.891,-2.610,0.039
H28,-2.596,-2.703,-1.353,-0.089,0.038,-0.078,0.902,-1.731,-1.944,-0.003
H29,-3.968,0.358,1.362,-0.140,-0.058,0.131,3.814,0.080,-0.650,0.312
H30,-2.485,1.650,1.078,-0.013,0.120,0.040,-0.722,-2.757,-0.408,0.169
H31,-2.175,0.337,2.107,0.103,0.283,0.134,-0.023,-1.109,-0.645,0.201

Sum of the work: 8.881 eV. Energy above the relaxed shape: 9.055 eV

# C=C(C)Br

atom,x (Å),y (Å),z (Å),dx (Å),dy (Å),dz (Å),Fx (eV/Å),Fy (eV/Å),Fz (eV/Å),work (eV)
C1,0.907,1.050,0.622,0.023,0.153,-0.016,4.680,-12.750,-3.817,0.891
C2,0.451,-0.172,-0.023,0.039,0.013,-0.053,0.030,3.556,2.436,0.041
C3,-1.017,-0.377,-0.389,-0.032,0.021,0.056,2.970,1.750,-1.564,0.073
Br4,1.493,-1.744,-0.381,-0.081,-0.091,-0.080,-0.083,0.874,0.357,0.051
H5,0.350,1.749,0.758,0.131,0.020,-0.065,-6.788,7.915,1.433,0.412
H6,1.864,1.051,1.042,-0.048,0.076,0.087,1.355,0.182,0.188,0.017
H7,-1.539,0.525,-0.285,0.047,0.041,-0.055,-0.828,1.242,0.882,0.018
H8,-0.996,-0.466,-1.451,0.004,0.122,0.066,-0.334,-0.880,-0.968,0.086
H9,-1.450,-1.175,0.084,-0.020,0.086,0.034,-1.003,-1.890,1.053,0.053

Sum of the work: 1.643 eV. Energy above the relaxed shape: 1.536 eV